Bond lengths and angles (calculated, isolated molecules, atoms numbered as in the SMILES, hydrogens last)

O=C(Cc1cnncn1)c1ccc(OC(F)(F)F)nc1:

bond: length (Å)
O1=C2: 1.213
C2-C3: 1.525
C3-C4: 1.502
C4:C5: 1.401
C5:N6: 1.324
N6:N7: 1.336
N7:C8: 1.326
C8:N9: 1.340
C2-C10: 1.485
C10:C11: 1.403
C11:C12: 1.374
C12:C13: 1.398
C13-O14: 1.371
O14-C15: 1.366
C15-F16: 1.322
C15-F17: 1.322
C15-F18: 1.323
C13:N19: 1.310
N19:C20: 1.341
N9:C4: 1.323
C20:C10: 1.388

angle: value (degrees)
O1-C2-C3: 119.7
O1-C2-C10: 121.0
C3-C2-C10: 119.2
C2-C3-C4: 110.1
C3-C4-C5: 121.3
C3-C4-N9: 118.9
C5-C4-N9: 119.8
C4-C5-N6: 122.1
C5-N6-N7: 118.3
N6-N7-C8: 117.9
N7-C8-N9: 127.2
C8-N9-C4: 114.9
C2-C10-C11: 118.8
C2-C10-C20: 123.1

CC(=O)OCC(=O)O/N=C/[SiH3]:

bond: length (Å)
C1-C2: 1.495
C2=O3: 1.201
C2-O4: 1.356
O4-C5: 1.414
C5-C6: 1.518
C6=O7: 1.192
C6-O8: 1.368
O8-N9: 1.420
N9=C10: 1.276
C10-Si11: 1.874

angle: value (degrees)
C1-C2-O3: 126.3
C1-C2-O4: 110.8
O3-C2-O4: 122.9
C2-O4-C5: 114.3
O4-C5-C6: 109.1
C5-C6-O7: 124.7
C5-C6-O8: 116.8
O7-C6-O8: 118.5
C6-O8-N9: 112.8
O8-N9-C10: 109.9
N9-C10-Si11: 117.2

CC(=O)OCC(=O)O/N=C\[SiH3]:

bond: length (Å)
C1-C2: 1.495
C2=O3: 1.201
C2-O4: 1.356
O4-C5: 1.414
C5-C6: 1.517
C6=O7: 1.191
C6-O8: 1.368
O8-N9: 1.423
N9=C10: 1.278
C10-Si11: 1.889

angle: value (degrees)
C1-C2-O3: 126.3
C1-C2-O4: 110.8
O3-C2-O4: 122.9
C2-O4-C5: 114.3
O4-C5-C6: 109.1
C5-C6-O7: 125.0
C5-C6-O8: 116.5
O7-C6-O8: 118.5
C6-O8-N9: 113.3
O8-N9-C10: 108.6
N9-C10-Si11: 124.7

CC(C)(C)[C@@H]1CO[C@H](C(F)(F)F)C1:

bond: length (Å)
C1-C2: 1.528
C2-C3: 1.529
C2-C4: 1.529
C2-C5: 1.537
C5-C6: 1.523
C6-O7: 1.427
O7-C8: 1.413
C8-C9: 1.517
C9-F10: 1.338
C9-F11: 1.342
C9-F12: 1.332
C8-C13: 1.535
C13-C5: 1.533

angle: value (degrees)
C1-C2-C3: 108.9
C1-C2-C4: 108.9
C1-C2-C5: 108.7
C3-C2-C4: 108.7
C3-C2-C5: 108.5
C4-C2-C5: 113.0
C2-C5-C6: 116.6
C2-C5-C13: 116.4
C6-C5-C13: 101.2
C5-C6-O7: 104.7
C6-O7-C8: 108.4
O7-C8-C9: 109.2
O7-C8-C13: 107.8
C9-C8-C13: 112.0

C=CC/C=C/C=C/C(F)F:

bond: length (Å)
C1=C2: 1.331
C2-C3: 1.502
C3-C4: 1.498
C4=C5: 1.339
C5-C6: 1.451
C6=C7: 1.337
C7-C8: 1.482
C8-F9: 1.363
C8-F10: 1.363

angle: value (degrees)
C1-C2-C3: 124.3
C2-C3-C4: 111.6
C3-C4-C5: 124.5
C4-C5-C6: 123.1
C5-C6-C7: 124.1
C6-C7-C8: 121.8
C7-C8-F9: 110.5
C7-C8-F10: 110.5
F9-C8-F10: 106.1

C=CC/C=C\C=C/C(F)F:

bond: length (Å)
C1=C2: 1.332
C2-C3: 1.506
C3-C4: 1.496
C4=C5: 1.343
C5-C6: 1.454
C6=C7: 1.341
C7-C8: 1.485
C8-F9: 1.363
C8-F10: 1.364

angle: value (degrees)
C1-C2-C3: 125.3
C2-C3-C4: 113.9
C3-C4-C5: 126.9
C4-C5-C6: 124.7
C5-C6-C7: 126.5
C6-C7-C8: 125.4
C7-C8-F9: 109.8
C7-C8-F10: 109.7
F9-C8-F10: 106.3